A relaxed molecule, calculated positions (Å). Atoms in no particular order

{"atoms": ["H", "C", "H", "H", "C", "H", "H", "H", "H", "C", "P", "N", "O", "C", "H"],
 "positions": [[0.184, 1.102, 1.589], [-0.844, 0.531, -1.189], [-0.786, 0.031, -2.154], [-0.125, -0.43, 2.44], [1.323, -1.065, -0.204], [-1.483, 0.524, 1.833], [1.677, -1.736, 0.576], [1.925, -0.157, -0.205], [1.418, -1.569, -1.164], [0.022, 1.699, -1.17], [-0.408, -0.706, 0.098], [0.748, 2.596, -1.096], [-1.312, -1.865, 0.034], [-0.456, 0.222, 1.633], [-1.88, 0.824, -1.022]]}

Bonds of each atom but hydrogen, with their lengths:
C2: H3 1.088, C10 1.454, P11 1.838, H15 1.090
C5: H7 1.088, H8 1.089, H9 1.088, P11 1.793
C10: C2 1.454, N12 1.156
P11: C2 1.838, C5 1.793, O13 1.471, C14 1.794
N12: C10 1.156
O13: P11 1.471
C14: H1 1.089, H4 1.089, H6 1.089, P11 1.794

Double bond: P11=O13
Triple bond: C10#N12

SMILES: CP(C)(=O)CC#N

Atoms in the order of the SMILES: C14, P11, C5, O13, C2, C10, N12